**Bond strengths, computed (isolated molecules, 298.15 K, ±0.6 kcal/mol)**

c1ccc(C2CCC(C3CC3)C2)cc1:

| bond | radicals formed | bond dissociation enthalpy (kcal/mol) |
| --- | --- | --- |
| C-C | [c]1ccccc1 (phenyl radical) + [CH]1CCC(C2CC2)C1 | 99.4 |
| C-C | [CH]1CCC(c2ccccc2)C1 + [CH]1CC1 | 95.2 |
| C-H | [c]1ccc(C2CCC(C3CC3)C2)cc1 + [H] (hydrogen atom) | 112.9 |
| C-H | [c]1cccc(C2CCC(C3CC3)C2)c1 + [H] (hydrogen atom) | 112.4 |
| C-H | [c]1ccccc1C1CCC(C2CC2)C1 + [H] (hydrogen atom) | 112.0 |
| C-H | c1ccc([C]2CCC(C3CC3)C2)cc1 + [H] (hydrogen atom) | 83.2 |
| C-H | [CH]1CC(C2CC2)CC1c1ccccc1 + [H] (hydrogen atom) | 96.4 |
| C-H | [CH]1CC(c2ccccc2)CC1C1CC1 + [H] (hydrogen atom) | 96.4 |
| C-H | c1ccc(C2CC[C](C3CC3)C2)cc1 + [H] (hydrogen atom) | 93.0 |
| C-H | c1ccc(C2CCC([C]3CC3)C2)cc1 + [H] (hydrogen atom) | 106.4 |
| C-H | [CH]1CC1C1CCC(c2ccccc2)C1 + [H] (hydrogen atom) | 108.7 |
| C-H | [CH]1C(c2ccccc2)CCC1C1CC1 + [H] (hydrogen atom) | 96.7 |

c1ccc(C2CCC(c3ccco3)C2)cc1:

| bond | radicals formed | bond dissociation enthalpy (kcal/mol) |
| --- | --- | --- |
| C-C | [c]1ccccc1 (phenyl radical) + [CH]1CCC(c2ccco2)C1 | 99.4 |
| C-C | [CH]1CCC(c2ccccc2)C1 + [c]1ccco1 | 109.1 |
| C-H | [c]1ccc(C2CCC(c3ccco3)C2)cc1 + [H] (hydrogen atom) | 112.9 |
| C-H | [c]1cccc(C2CCC(c3ccco3)C2)c1 + [H] (hydrogen atom) | 112.4 |
| C-H | [c]1ccccc1C1CCC(c2ccco2)C1 + [H] (hydrogen atom) | 111.9 |
| C-H | c1ccc([C]2CCC(c3ccco3)C2)cc1 + [H] (hydrogen atom) | 83.4 |
| C-H | [CH]1CC(c2ccco2)CC1c1ccccc1 + [H] (hydrogen atom) | 96.5 |
| C-H | [CH]1CC(c2ccccc2)CC1c1ccco1 + [H] (hydrogen atom) | 97.0 |
| C-H | c1ccc(C2CC[C](c3ccco3)C2)cc1 + [H] (hydrogen atom) | 82.0 |
| C-H | [c]1ccoc1C1CCC(c2ccccc2)C1 + [H] (hydrogen atom) | 119.9 |
| C-H | [c]1coc(C2CCC(c3ccccc3)C2)c1 + [H] (hydrogen atom) | 119.6 |
| C-H | [c]1ccc(C2CCC(c3ccccc3)C2)o1 + [H] (hydrogen atom) | 119.6 |
| C-H | [CH]1C(c2ccccc2)CCC1c1ccco1 + [H] (hydrogen atom) | 97.0 |

c1ccc(C2CCCC2)cc1 (phenylcyclopentane):

| bond | radicals formed | bond dissociation enthalpy (kcal/mol) |
| --- | --- | --- |
| C-C | [c]1ccccc1 (phenyl radical) + [CH]1CCCC1 | 99.0 |
| C-H | [c]1ccc(C2CCCC2)cc1 + [H] (hydrogen atom) | 112.9 |
| C-H | [c]1cccc(C2CCCC2)c1 + [H] (hydrogen atom) | 112.4 |
| C-H | [c]1ccccc1C1CCCC1 + [H] (hydrogen atom) | 112.3 |
| C-H | c1ccc([C]2CCCC2)cc1 + [H] (hydrogen atom) | 83.0 |
| C-H | [CH]1CCCC1c1ccccc1 + [H] (hydrogen atom) | 96.1 |
| C-H | [CH]1CCC(c2ccccc2)C1 + [H] (hydrogen atom) | 96.2 |